# Calculated enthalpies of isomers (isolated molecules, 298.15 K)

## C8H10F3NO2 (±0.2 kcal/mol)

| isomer | relative enthalpy (kcal/mol) |
| --- | --- |
| CC(=O)N[C@@H]1CC[C@@H](C(F)(F)F)C1=O | 0.0 |
| CC(=O)N[C@@H]1CC[C@H](C(F)(F)F)C1=O | 0.6 |

## C6H8FNO3 (±0.2 kcal/mol)

| isomer | relative enthalpy (kcal/mol) |
| --- | --- |
| CC(=O)N[C@@H]1COC(=O)[C@@H]1F | 0.0 |
| CC(=O)N[C@@H]1COC(=O)[C@H]1F | 1.1 |

## C8H7N (±0.19 kcal/mol)

| isomer | relative enthalpy (kcal/mol) |
| --- | --- |
| C#CC(=C)/C=C/CC#N | 0.0 |
| C#CC(=C)/C=C\CC#N | 4.2 |

## C11H13BrO (±0.2 kcal/mol)

| isomer | relative enthalpy (kcal/mol) |
| --- | --- |
| Br[C@@H]1CC[C@@H](Oc2ccccc2)C1 | 0.0 |
| Br[C@@H]1CC[C@H](Oc2ccccc2)C1 | 1.0 |

## C11H11N3S (±0.7 kcal/mol)

| isomer | relative enthalpy (kcal/mol) |
| --- | --- |
| Cc1nc(N)c(/N=C/c2ccccc2)s1 | 0.0 |
| c1ccc2c(c1)NC[C@@H]2Nc1ccns1 | 4.9 |
| C=C(C)NC(=S)Nc1ccc(C#N)cc1 | 6.5 |
| C=CCNC(=S)Nc1ccc(C#N)cc1 | 11.2 |
| N#Cc1ccc(NC(=S)NC2CC2)cc1 | 16.9 |
| C=Cc1c(Cc2nncs2)ccnc1C | 23.6 |
| c1csc(CN2CCc3nnccc32)c1 | 27.5 |
| C#C[C@@]1(C#N)S[C@]1(C#N)[C@](C)(N)C(=C)C | 82.4 |

## C9H6FN3O4S2 (±0.3 kcal/mol)

| isomer | relative enthalpy (kcal/mol) |
| --- | --- |
| NS(=O)(=O)/C(=N/O)c1cc2scnc2c(C=O)c1F | 0.0 |
| NS(=O)(=O)/C(=N\O)c1cc2scnc2c(C=O)c1F | 1.7 |